# Computed proton affinities (gas phase, 298.15 K, ±0.5 kcal/mol)

## CC(C)(C)CC=C=Cc1ccc(N)cc1

ion formed: atom, proton affinity (kcal/mol)
CC(C)(C)CC=C=Cc1ccc([NH3+])cc1: N, 213.9

## CC(=O)CCC=Cc1ccco1

CC(=[OH+])CCC=Cc1ccco1: O, 207.8

## Fc1ccc(C=CCS)cc1

Fc1ccc(C=CC[SH2+])cc1: S, 191.3

## CC(=O)NCC(N)C(=O)NCOC(C)=O

CC(=O)NCC([NH3+])C(=O)NCOC(C)=O: N, 233.9
CC(=O)NCC(N)C(=[OH+])NCOC(C)=O: O, 227.1

## CC1CC(C)C(=O)O1

CC1CC(C)C(=[OH+])O1: O, 204.9
CC1CC(C)C(=O)[OH+]1: O, 186.3

## C#CC(CC=O)CC(F)F

C#CC(CC=[OH+])CC(F)F: O, 189.3

## CC(=O)NCNC(=O)C(F)CC(N)=O

CC(=O)NCNC(=[OH+])C(F)CC(N)=O: O, 225.1
CC(=O)NCNC(=O)C(F)CC(N)=[OH+]: O, 223.5
CC(=[OH+])NCNC(=O)C(F)CC(N)=O: O, 222.4

## CN(C)c1nccs1

CN(C)c1[nH+]ccs1: N, 229.4
C[NH+](C)c1nccs1: N, 213.4

## C=Cc1nc(F)cc(CN)n1

C=Cc1nc(F)cc(CN)[nH+]1: N, 225.5
C=Cc1nc(F)cc(C[NH3+])n1: N, 220.0
C=Cc1nc(CN)cc(F)[nH+]1: N, 214.5

## O=P(O)(O)OCC(O)CCc1ccccc1

OC(CCc1ccccc1)COP(O)(O)=[OH+]: O, 220.1
O=P(O)(O)[OH+]CC(O)CCc1ccccc1: O, 188.1

## C=C(COC=C[Si](C)(C)C)OC(C)=O

C=C(COC=C[Si](C)(C)C)OC(C)=[OH+]: O, 210.0
C=C(C[OH+]C=C[Si](C)(C)C)OC(C)=O: O, 209.3
C=C(COC=C[Si](C)(C)C)[OH+]C(C)=O: O, 185.8